## Bonds broken and formed, computed (isolated molecules, 298.15 K, bond dissociation enthalpies in kJ/mol, ±2 kJ/mol)

C#CN1CCC(CO)CC1 + CCl -> C#CN1CCC(C(C)O)CC1 + Cl
Broken: C-H in C#CN1CCC(CO)CC1 398.7, C-Cl in CCl 349.7
Formed: C-C in C#CN1CCC(C(C)O)CC1 361.3, H-Cl in Cl 431.1
ΔH = 748.4 - 792.4 = -44.0 kJ/mol